Conformers, calculated (isolated molecules, atoms numbered as in the SMILES, hydrogens last, machine-learned potential, ±0.4 kJ/mol):

C#CCC(=N)c1ccc(N)cc1

conformer: shape | relative energy (kJ/mol)
1: C2-C3-C4-N5 0°; C3-C4-C6-C7 3°; C8-C9-N10-H19 26° | 0.0
2: C2-C3-C4-N5 110°; C3-C4-C6-C7 2°; C8-C9-N10-H19 25° | 7.9
3: C2-C3-C4-N5 125°; C3-C4-C6-C7 158°; C8-C9-N10-H19 -25° | 9.2
4: C2-C3-C4-N5 -126°; C3-C4-C6-C7 24°; C8-C9-N10-H19 157° | 9.4
5: C2-C3-C4-N5 -104°; C3-C4-C6-C7 161°; C8-C9-N10-H19 26° | 10.5

O=S(=O)(N[C@@H]1C[C@@H]2CCCCC[C@@H]21)c1cnccn1

1: O1-S2-N4-C5 40°; S2-N4-C5-C6 -152°; O1-S2-C14-C15 124° | 0.0
2: O1-S2-N4-C5 -39°; S2-N4-C5-C6 -111°; O1-S2-C14-C15 -120° | 3.7
3: O1-S2-N4-C5 51°; S2-N4-C5-C6 -70°; O1-S2-C14-C15 21° | 5.6
4: O1-S2-N4-C5 176°; S2-N4-C5-C6 -149°; O1-S2-C14-C15 -4° | 10.6

O=S(=O)(N[C@@H]1C[C@H]2CCCCC[C@@H]21)c1cnccn1

1: O1-S2-N4-C5 -180°; S2-N4-C5-C6 -159°; O1-S2-C14-C15 112° | 0.0
2: O1-S2-N4-C5 180°; S2-N4-C5-C6 -159°; O1-S2-C14-C15 111° | 1.7
3: O1-S2-N4-C5 178°; S2-N4-C5-C6 -124°; O1-S2-C14-C15 109° | 2.2
4: O1-S2-N4-C5 174°; S2-N4-C5-C6 -139°; O1-S2-C14-C15 -5° | 6.2
5: O1-S2-N4-C5 -134°; S2-N4-C5-C6 -73°; O1-S2-C14-C15 7° | 7.4

O=S(=O)(N[C@@H]1C[C@H]2CCCCC[C@H]21)c1cnccn1

1: O1-S2-N4-C5 180°; S2-N4-C5-C6 -85°; O1-S2-C14-C15 117° | 0.0
2: O1-S2-N4-C5 -174°; S2-N4-C5-C6 -110°; O1-S2-C14-C15 11° | 4.5
3: O1-S2-N4-C5 175°; S2-N4-C5-C6 -153°; O1-S2-C14-C15 -124° | 6.8
4: O1-S2-N4-C5 -50°; S2-N4-C5-C6 -90°; O1-S2-C14-C15 -14° | 8.2
5: O1-S2-N4-C5 -3°; S2-N4-C5-C6 170°; O1-S2-C14-C15 123° | 13.2

CCOC[N@@]1C[C@@H]1Br

1: C1-C2-O3-C4 -180°; C2-O3-C4-N5 178°; O3-C4-N5-C6 -34° | 0.0
2: C1-C2-O3-C4 -179°; C2-O3-C4-N5 -66°; O3-C4-N5-C6 -148° | 1.5
3: C1-C2-O3-C4 179°; C2-O3-C4-N5 69°; O3-C4-N5-C6 87° | 2.0
4: C1-C2-O3-C4 77°; C2-O3-C4-N5 177°; O3-C4-N5-C6 -33° | 5.2
5: C1-C2-O3-C4 -77°; C2-O3-C4-N5 -175°; O3-C4-N5-C6 -36° | 5.4

CCOC[N@@]1C[C@H]1Br

1: C1-C2-O3-C4 -179°; C2-O3-C4-N5 -69°; O3-C4-N5-C6 -161° | 0.0
2: C1-C2-O3-C4 180°; C2-O3-C4-N5 70°; O3-C4-N5-C6 92° | 0.5
3: C1-C2-O3-C4 84°; C2-O3-C4-N5 72°; O3-C4-N5-C6 91° | 5.1
4: C1-C2-O3-C4 179°; C2-O3-C4-N5 -163°; O3-C4-N5-C6 -9° | 5.1
5: C1-C2-O3-C4 104°; C2-O3-C4-N5 -64°; O3-C4-N5-C6 -159° | 5.1